## Tautomers, computed (isolated molecules, 298.15 K, from a machine-learned potential, ±3 kJ/mol)

{"tautomer_a": "NCc1cccc(NC(=O)CF)c1", "tautomer_b": "NCc1cccc(NC(O)=CF)c1", "delta_h_a_to_b_kj_per_mol": 116, "delta_g_a_to_b_kj_per_mol": 116}
{"tautomer_a": "NCc1cccc(NC(=O)CF)c1", "tautomer_b": "NCc1cccc(N=C(O)CF)c1", "delta_h_a_to_b_kj_per_mol": 63, "delta_g_a_to_b_kj_per_mol": 62}
{"tautomer_a": "NCc1cccc(NC(=O)CS)c1", "tautomer_b": "NCc1cccc(N=C(O)CS)c1", "delta_h_a_to_b_kj_per_mol": 51, "delta_g_a_to_b_kj_per_mol": 52}
{"tautomer_a": "NCc1cccc(NC(=O)CS)c1", "tautomer_b": "NCc1cccc(NC(O)C=S)c1", "delta_h_a_to_b_kj_per_mol": 118, "delta_g_a_to_b_kj_per_mol": 119}
{"tautomer_a": "NCc1cccc(NC(=O)CS)c1", "tautomer_b": "NCc1cccc(NC(O)=CS)c1", "delta_h_a_to_b_kj_per_mol": 88, "delta_g_a_to_b_kj_per_mol": 89}
{"tautomer_a": "NCc1cccc(NC(=O)Cc2ccccc2)c1", "tautomer_b": "NCc1cccc(N=C(O)Cc2ccccc2)c1", "delta_h_a_to_b_kj_per_mol": 49, "delta_g_a_to_b_kj_per_mol": 51}
{"tautomer_a": "NCc1cccc(NC(=O)Cc2ccccc2)c1", "tautomer_b": "NCc1cccc(NC(O)=Cc2ccccc2)c1", "delta_h_a_to_b_kj_per_mol": 89, "delta_g_a_to_b_kj_per_mol": 90}
{"tautomer_a": "Nc1cccc(NC(=O)CC(=O)O)c1", "tautomer_b": "Nc1cccc(NC(=O)C=C(O)O)c1", "delta_h_a_to_b_kj_per_mol": 37, "delta_g_a_to_b_kj_per_mol": 41}
{"tautomer_a": "Nc1cccc(NC(=O)CC(=O)O)c1", "tautomer_b": "Nc1cccc(N=C(O)C=C(O)O)c1", "delta_h_a_to_b_kj_per_mol": 88, "delta_g_a_to_b_kj_per_mol": 91}
{"tautomer_a": "Nc1cccc(NC(=O)CC(=O)O)c1", "tautomer_b": "Nc1cccc(NC(O)=CC(=O)O)c1", "delta_h_a_to_b_kj_per_mol": 31, "delta_g_a_to_b_kj_per_mol": 34}
{"tautomer_a": "Nc1cccc(NC(=O)CC(=O)O)c1", "tautomer_b": "Nc1cccc(N=C(O)CC(=O)O)c1", "delta_h_a_to_b_kj_per_mol": 49, "delta_g_a_to_b_kj_per_mol": 49}
{"tautomer_a": "Nc1cccc(NC(=O)CC(F)(F)F)c1", "tautomer_b": "Nc1cccc(N=C(O)CC(F)(F)F)c1", "delta_h_a_to_b_kj_per_mol": 47, "delta_g_a_to_b_kj_per_mol": 48}
{"tautomer_a": "Nc1cccc(NC(=O)CC(F)(F)F)c1", "tautomer_b": "Nc1cccc(NC(O)=CC(F)(F)F)c1", "delta_h_a_to_b_kj_per_mol": 85, "delta_g_a_to_b_kj_per_mol": 85}
{"tautomer_a": "Nc1cccc(NC(=O)CC2CC2)c1", "tautomer_b": "Nc1cccc(NC(O)=CC2CC2)c1", "delta_h_a_to_b_kj_per_mol": 98, "delta_g_a_to_b_kj_per_mol": 98}
{"tautomer_a": "Nc1cccc(NC(=O)CC2CC2)c1", "tautomer_b": "Nc1cccc(N=C(O)CC2CC2)c1", "delta_h_a_to_b_kj_per_mol": 49, "delta_g_a_to_b_kj_per_mol": 49}